# Conformers of CC(C)c1ncc2ncncc2c1O, computed (gas phase, atoms numbered as in the SMILES, hydrogens last, machine-learned potential, ±0.1 kcal/mol)

{"conformer": "1", "shape": "C1-C2-C4-N5 -90°; C12-C13-O14-H25 -180°", "energy_above_the_lowest_kcal_per_mol": 0.00}
{"conformer": "2", "shape": "C1-C2-C4-N5 -117°; C12-C13-O14-H25 -180°", "energy_above_the_lowest_kcal_per_mol": 1.67}
{"conformer": "3", "shape": "C1-C2-C4-N5 -61°; C12-C13-O14-H25 2°", "energy_above_the_lowest_kcal_per_mol": 1.91}
{"conformer": "4", "shape": "C1-C2-C4-N5 118°; C12-C13-O14-H25 1°", "energy_above_the_lowest_kcal_per_mol": 3.41}